# Conformers, computed (gas phase, atoms numbered as in the SMILES, hydrogens last, from a machine-learned potential, ±0.1 kcal/mol)

## C[S@@](=O)[C@H]1CC=CC(=O)C1

conformer: shape, ΔE (kcal/mol)
1: C1-S2-C4-C5 175°, 0.00
2: C1-S2-C4-C5 69°, 1.24
3: C1-S2-C4-C5 -69°, 1.45
4: C1-S2-C4-C5 -67°, 1.55
5: C1-S2-C4-C5 76°, 2.66

## C=C[C@@H](OC(=O)CC(N)=O)[S@](C)=O

1: C1-C2-C3-O4 1°; C2-C3-O4-C5 -137°; C3-O4-C5-O6 8°; O4-C5-C7-C8 80°; C5-C7-C8-N9 -3°; hydrogen bond N9-H···O13 1.90 Å, 0.00
2: C1-C2-C3-O4 150°; C2-C3-O4-C5 -140°; C3-O4-C5-O6 7°; O4-C5-C7-C8 77°; C5-C7-C8-N9 2°; hydrogen bond N9-H···O13 1.89 Å, 0.38
3: C1-C2-C3-O4 151°; C2-C3-O4-C5 -149°; C3-O4-C5-O6 18°; O4-C5-C7-C8 -156°; C5-C7-C8-N9 -31°; hydrogen bond N9-H···O6 2.01 Å, 2.83

## COC(CCCO)(OC)C1CC1

1: C1-O2-C3-C4 -178°; O2-C3-C4-C5 -173°; C3-C4-C5-C6 174°; C4-C5-C6-O7 60°; C5-C6-O7-H22 62°, 0.00
2: C1-O2-C3-C4 -56°; O2-C3-C4-C5 -172°; C3-C4-C5-C6 -174°; C4-C5-C6-O7 -178°; C5-C6-O7-H22 -61°, 0.03
3: C1-O2-C3-C4 180°; O2-C3-C4-C5 68°; C3-C4-C5-C6 -80°; C4-C5-C6-O7 -62°; C5-C6-O7-H22 -65°, 1.50
4: C1-O2-C3-C4 -57°; O2-C3-C4-C5 -177°; C3-C4-C5-C6 -71°; C4-C5-C6-O7 78°; C5-C6-O7-H22 -62°; hydrogen bond O7-H···O8 1.84 Å, 1.56
5: C1-O2-C3-C4 62°; O2-C3-C4-C5 45°; C3-C4-C5-C6 165°; C4-C5-C6-O7 -65°; C5-C6-O7-H22 177°, 1.60

## COc1ccc([N+](=O)[O-])c(Cl)n1

1: C1-O2-C3-C4 180°; C5-C6-N7-O8 34°, 0.00
2: C1-O2-C3-C4 -1°; C5-C6-N7-O8 143°, 4.32

## C=C(C)[C@@H]1O[C@@H]1c1ccc(F)cc1

1: C1-C2-C4-O5 -16°; O5-C6-C7-C8 -2°, 0.00
2: C1-C2-C4-O5 -150°; O5-C6-C7-C8 26°, 1.28

## C=C(C)[C@@H]1O[C@H]1c1ccc(F)cc1

1: C1-C2-C4-O5 -2°; O5-C6-C7-C8 17°, 0.00
2: C1-C2-C4-O5 113°; O5-C6-C7-C8 -161°, 1.65